Computed geometry of Cc1ccc([C@@H]2C(=O)OC[C@H]2C)cc1, C12H14O2 (isolated molecules, Å, at the energy minimum)

28
C12H14O2
H 3.9321 -1.0906 -2.6131
H -2.0935 -0.4259 0.6602
H -0.1507 1.7687 1.4148
C 0.0323 -1.5526 -0.3387
C -0.6951 0.2652 2.8496
C 0.5706 0.6316 -1.1580
H -3.0279 1.5138 2.3731
H -0.6033 -2.2101 0.2410
C 1.1300 -2.0762 -1.0149
C 1.6639 0.1061 -1.8323
H -1.5445 -0.3752 3.0919
O -2.6887 2.3422 0.5131
C -2.2297 2.0348 1.8389
C -1.4015 0.3786 0.3848
C -1.0124 1.1401 1.6547
C 1.9619 -1.2559 -1.7721
H 0.3535 1.6892 -1.2362
H 2.2940 0.7628 -2.4182
H 3.5257 -2.7079 -2.0350
H -2.0162 2.9749 2.3397
H 0.1624 -0.3729 2.6402
H -0.4617 0.8657 3.7284
O -2.5080 1.4459 -1.5280
C 3.1304 -1.8220 -2.5285
C -2.2404 1.4078 -0.3647
C -0.2595 -0.1934 -0.3992
H 1.3399 -3.1363 -0.9527
H 2.8365 -2.1084 -3.5389

Rotational constants (GHz): 1.436, 0.412, 0.359